# Calculated conformers (gas phase, atoms numbered as in the SMILES, hydrogens last, machine-learned potential, ±0.4 kJ/mol)

## CP(C)/C=C/[C@H]1CC[C@@H](F)[C@H](S)[C@H](O)C1

conformer: shape | energy above the lowest (kJ/mol)
1: C1-P2-C4-C5 130°; C4-C5-C6-C7 122°; C9-C11-S12-H31 35°; C11-C13-O14-H33 54° | 0.00
2: C1-P2-C4-C5 130°; C4-C5-C6-C7 -7°; C9-C11-S12-H31 36°; C11-C13-O14-H33 54° | 1.46
3: C1-P2-C4-C5 131°; C4-C5-C6-C7 122°; C9-C11-S12-H31 92°; C11-C13-O14-H33 -66° | 3.39
4: C1-P2-C4-C5 131°; C4-C5-C6-C7 124°; C9-C11-S12-H31 177°; C11-C13-O14-H33 53° | 3.71
5: C1-P2-C4-C5 130°; C4-C5-C6-C7 119°; C9-C11-S12-H31 55°; C11-C13-O14-H33 160° | 6.77

## CP(C)/C=C/[C@H]1CC[C@@H](F)[C@H](S)[C@@H](O)C1

1: C1-P2-C4-C5 -129°; C4-C5-C6-C7 -120°; C9-C11-S12-H31 -70°; C11-C13-O14-H33 -52° | 0.00
2: C1-P2-C4-C5 119°; C4-C5-C6-C7 117°; C9-C11-S12-H31 -69°; C11-C13-O14-H33 -52° | 0.74
3: C1-P2-C4-C5 -129°; C4-C5-C6-C7 120°; C9-C11-S12-H31 -59°; C11-C13-O14-H33 -34° | 4.38
4: C1-P2-C4-C5 -129°; C4-C5-C6-C7 -124°; C9-C11-S12-H31 -59°; C11-C13-O14-H33 -34° | 5.44

## O=C(O)[C@H](C(=O)c1ccccc1)c1nccnc1NO

1: O1-C2-O3-H21 3°; O1-C2-C4-C5 -18°; C2-C4-C5-O6 -55°; C4-C5-C7-C8 -162°; C2-C4-C13-N14 -128°; hydrogen bond N19-H···O6 1.96 Å; hydrogen bond O20-H···N17 1.93 Å | 0.00
2: O1-C2-O3-H21 2°; O1-C2-C4-C5 -95°; C2-C4-C5-O6 -5°; C4-C5-C7-C8 -16°; C2-C4-C13-N14 -102°; hydrogen bond O20-H···N17 1.91 Å | 0.05
3: O1-C2-O3-H21 -2°; O1-C2-C4-C5 70°; C2-C4-C5-O6 14°; C4-C5-C7-C8 -26°; C2-C4-C13-N14 -113°; hydrogen bond O20-H···O1 1.89 Å | 0.14
4: O1-C2-O3-H21 -3°; O1-C2-C4-C5 178°; C2-C4-C5-O6 -95°; C4-C5-C7-C8 175°; C2-C4-C13-N14 -123°; hydrogen bond N19-H···O6 2.06 Å; hydrogen bond O20-H···N17 1.92 Å | 2.75
5: O1-C2-O3-H21 5°; O1-C2-C4-C5 29°; C2-C4-C5-O6 -122°; C4-C5-C7-C8 10°; C2-C4-C13-N14 4°; hydrogen bond N19-H···O6 2.17 Å; hydrogen bond O20-H···N17 1.92 Å | 4.26

## COC(CC(N)=O)(OC)C(C)C

1: C1-O2-C3-C4 -64°; O2-C3-C4-C5 -58°; C3-C4-C5-N6 51°; C4-C5-N6-H18 -172°; O2-C3-O8-C9 62°; hydrogen bond N6-H···O2 2.09 Å | 0.00
2: C1-O2-C3-C4 -164°; O2-C3-C4-C5 -73°; C3-C4-C5-N6 62°; C4-C5-N6-H18 -173°; O2-C3-O8-C9 -62°; hydrogen bond N6-H···O2 2.09 Å | 5.86
3: C1-O2-C3-C4 -171°; O2-C3-C4-C5 -65°; C3-C4-C5-N6 67°; C4-C5-N6-H18 -172°; O2-C3-O8-C9 -59°; hydrogen bond N6-H···O2 2.12 Å | 9.12
4: C1-O2-C3-C4 -62°; O2-C3-C4-C5 -40°; C3-C4-C5-N6 -65°; C4-C5-N6-H18 21°; O2-C3-O8-C9 -54°; hydrogen bond N6-H···O8 2.10 Å | 11.58
5: C1-O2-C3-C4 -70°; O2-C3-C4-C5 -51°; C3-C4-C5-N6 45°; C4-C5-N6-H18 -25°; O2-C3-O8-C9 177°; hydrogen bond N6-H···O2 2.02 Å | 14.27